Computed electron affinities of radicals (gas phase, 298.15 K, from a machine-learned potential, ±0.7 kcal/mol)

| radical | anion | electron affinity (kcal/mol) |
| --- | --- | --- |
| COc1cccc(C(=O)[N]Cc2ccccc2)c1 | COc1cccc(C(=O)[N-]Cc2ccccc2)c1 | 72.2 |